A distorted molecule, computed positions (Å) and forces (eV/Å, ±0.009). Atoms in the order of the SMILES, hydrogens last

# Fc1ccc([C@@H](Br)CCC(F)(F)F)cc1

Energy above the relaxed shape: 1.74 eV

24
positions, forces
F 4.56 -1.01 1.89 -1.11 0.37 -0.16
C 3.26 -0.93 1.42 2.41 -1.59 0.23
C 2.96 -1.73 0.36 -0.88 -0.86 -2.04
C 1.62 -1.65 -0.16 4.26 -0.81 0.98
C 0.78 -0.83 0.50 -4.30 0.07 -1.70
C -0.62 -0.76 -0.16 0.63 -1.63 0.80
Br -1.94 -1.57 1.16 0.37 0.10 -0.51
C -1.05 0.59 -0.42 -0.44 3.24 -3.34
C -2.41 0.72 -1.19 1.96 1.48 1.52
C -2.69 2.13 -1.65 -1.89 -1.01 2.66
F -1.87 2.60 -2.49 2.71 1.35 -2.16
F -3.88 2.17 -2.21 -1.14 -0.05 -0.46
F -2.76 2.99 -0.59 0.33 -0.20 -0.15
C 1.04 -0.08 1.63 6.82 -5.60 -3.72
C 2.34 -0.21 2.09 -0.20 2.84 2.89
H 3.74 -2.38 -0.10 -0.79 0.74 0.50
H 1.41 -2.24 -1.04 -0.51 0.05 -0.04
H -0.69 -1.40 -1.07 0.14 0.36 0.94
H -1.13 1.21 0.46 0.27 0.22 0.51
H -0.28 1.12 -1.18 -1.10 -1.18 1.80
H -3.21 0.51 -0.54 -1.01 -0.85 0.45
H -2.34 0.15 -2.06 -0.38 -1.25 -1.31
H 0.45 0.50 2.03 -5.81 5.21 3.76
H 2.66 0.39 3.01 -0.35 -1.00 -1.44